Geometry, calculated (isolated molecules, Å, at the energy minimum)

25
C7H16N2
C -0.031 2.138 1.097
H -0.118 0.039 -3.147
C 0.543 0.732 1.241
C 2.059 0.772 1.080
H 2.504 1.429 1.827
H 0.201 2.547 0.115
H -2.157 -1.214 -1.552
N -1.568 -1.987 -3.390
H 0.605 0.786 3.404
H -0.750 -2.377 -3.841
H -1.149 -0.243 0.336
N 0.222 0.294 -1.171
H 2.328 1.137 0.090
H -0.898 0.132 2.751
C -1.234 -1.516 -2.051
C -0.321 -0.322 -2.140
H -0.768 -2.273 -1.408
H 0.575 -0.846 2.734
H -2.255 -2.726 -3.346
C -0.065 -0.180 0.176
H -1.116 2.129 1.217
C 0.184 0.166 2.612
H 0.386 2.800 1.857
H 0.336 -1.194 0.302
H 2.489 -0.224 1.207

Structure: CC(C)(C)C/N=C\CN

20
C6H12ClN
C -0.950 0.150 0.008
C 1.009 -1.200 -0.751
H 0.507 2.212 -0.980
H -1.283 1.139 0.337
H -1.485 -0.074 -0.921
H 1.896 1.276 -1.536
H -2.815 -1.708 2.101
C 1.296 0.523 1.034
C 0.555 0.167 -0.251
H 0.495 -1.465 -1.678
H 1.091 -0.210 1.814
H 0.799 -1.972 -0.011
H 2.372 0.546 0.858
C -2.505 -0.988 1.357
Cl -3.877 -0.087 0.714
H 0.992 1.505 1.399
H 0.305 0.993 -2.243
H 2.081 -1.195 -0.950
N -1.314 -0.835 1.014
C 0.830 1.225 -1.315

Structure: CC(C)(C)C/N=C\Cl

32
C12H16N2O2
H 2.532 -2.032 -1.315
H -1.349 -1.259 3.624
O -0.513 -0.258 -5.718
H -2.842 0.320 1.433
H -0.702 0.305 0.297
C 1.396 -0.216 -1.188
H 0.233 -1.296 2.837
C -0.315 1.287 3.583
C 1.493 -1.644 -3.143
H -0.838 1.058 4.513
H -1.235 -1.585 1.893
C 0.655 -0.753 -3.794
C -0.193 0.818 1.121
C -2.386 0.876 2.254
N 1.215 0.475 1.207
C 0.564 0.668 -1.881
C 1.853 0.022 0.205
H -2.950 0.658 3.161
H -2.489 1.942 2.042
C -0.920 0.493 2.431
H 0.224 1.575 -1.405
C 0.190 0.405 -3.191
H 0.739 1.046 3.707
C -0.809 -1.003 2.713
H -0.402 2.360 3.403
C 1.869 -1.358 -1.840
H -0.267 1.895 0.942
O 0.712 -2.045 -5.701
H 2.889 -0.262 0.387
H 1.838 -2.527 -3.656
H -0.447 1.076 -3.745
N 0.254 -1.040 -5.177

Structure: CC(C)(C)C/N=C\c1ccc([N+](=O)[O-])cc1

20
C6H12ClN
H -0.707 -0.793 1.826
C 0.089 -2.177 -0.324
H -0.382 -2.802 0.437
Cl 2.806 0.611 -0.214
H -2.505 0.092 -0.751
H 2.317 2.224 1.416
C 1.987 2.083 0.391
H 0.058 2.911 0.585
C -0.556 -0.794 -0.356
H 1.152 -2.108 -0.100
H 2.330 2.904 -0.230
C 0.482 1.938 0.327
C -0.393 -0.153 0.997
H 0.180 1.700 -0.695
H -2.569 -1.460 0.085
H -0.056 -0.201 -1.119
H -2.191 -1.406 -1.636
H -0.030 -2.674 -1.287
N 0.032 0.997 1.334
C -2.044 -0.894 -0.686

Structure: CC(C)/C=N\CCCl

17
C5H10FN
H 1.843 0.407 -1.776
H 0.789 1.089 1.795
N -0.439 -1.909 0.157
H -0.945 0.975 1.469
H -0.504 0.640 -0.934
H 1.442 -1.299 0.353
C 1.618 0.957 -0.863
C -1.822 -1.780 -0.104
H -2.366 -2.158 0.760
C 0.428 -0.983 0.097
H -2.064 -2.375 -0.984
H -0.010 2.337 0.840
C 0.311 0.487 -0.233
F -2.307 -0.492 -0.342
C 0.014 1.268 1.048
H 2.452 0.821 -0.172
H 1.561 2.016 -1.111

Structure: CC(C)/C=N\CF

19
C5H12N2
C 1.157 0.521 -1.653
C 1.832 -1.396 -0.175
H 2.060 -2.003 -1.050
H 0.367 1.222 -1.919
H 1.537 -2.060 0.636
H -1.869 -0.853 0.714
N -3.070 0.693 1.362
H -3.094 1.704 1.347
N -0.646 0.768 1.258
C -1.883 0.238 0.678
H 1.401 -0.074 -2.533
H -1.962 0.535 -0.370
C 0.736 -0.384 -0.496
H -3.009 0.434 2.339
H -0.170 -0.920 -0.778
H 2.042 1.098 -1.381
H 1.357 0.894 1.180
C 0.464 0.467 0.718
H 2.747 -0.882 0.124

Structure: CC(C)/C=N\CN